Geometry and vibrations (calculated, isolated molecules, Å, at the energy minimum)

CC(=O)NC[C@@H](F)N=O, C4H7FN2O2:

Vibrational wavenumbers, cm⁻¹: 35, 52, 77, 90, 145, 237, 293, 338, 392, 408, 428, 479, 570, 616, 682, 829, 919, 1007, 1055, 1061, 1081, 1142, 1158, 1242, 1288, 1340, 1345, 1403, 1408, 1473, 1479, 1495, 1550, 1581, 1754, 3059, 3081, 3116, 3138, 3142, 3160, 3668
Zero-point energy: 316 kJ/mol
Entropy at 298.15 K (vibrations below 60 cm^-1 counted as 60): 415.4 J/(mol K)
Rotational constants (GHz): 2.740, 1.062, 0.894

16
C4H7FN2O2
C 1.62 -1.54 -1.12
C 0.28 -0.91 -0.82
O -0.54 -0.67 -1.68
N 0.05 -0.61 0.49
C -1.15 0.09 0.87
C -1.15 1.55 0.42
F -2.35 2.10 0.76
N -0.12 2.28 1.19
O 0.98 2.17 0.68
H 1.47 -2.34 -1.84
H 2.26 -0.78 -1.58
H 2.12 -1.92 -0.23
H 0.79 -0.72 1.16
H -1.27 0.05 1.95
H -2.01 -0.38 0.39
H -0.98 1.65 -0.65

CC(=O)NC[C@@H](N=O)NC(C)=O, C6H11N3O3:

Vibrational wavenumbers, cm⁻¹: 17, 35, 47, 56, 87, 101, 107, 122, 189, 230, 267, 314, 366, 423, 433, 450, 561, 578, 621, 625, 662, 669, 784, 792, 842, 962, 970, 1002, 1029, 1059, 1063, 1064, 1134, 1197, 1265, 1279, 1303, 1330, 1376, 1397, 1409, 1411, 1469, 1480, 1483, 1496, 1496, 1559, 1566, 1620, 1731, 1752, 3060, 3062, 3069, 3085, 3144, 3146, 3147, 3151, 3155, 3542, 3662
Zero-point energy: 481 kJ/mol
Entropy at 298.15 K (vibrations below 60 cm^-1 counted as 60): 495.7 J/(mol K)
Rotational constants (GHz): 1.443, 0.623, 0.526

23
C6H11N3O3
C 0.47 2.99 -1.52
C -0.18 1.95 -0.66
O -0.03 1.91 0.55
N -0.96 1.05 -1.31
C -1.74 0.03 -0.62
C -0.93 -1.20 -0.25
N -0.32 -1.69 -1.55
O 0.88 -1.77 -1.53
N 0.00 -0.95 0.79
C 0.57 -1.99 1.46
C 1.58 -1.61 2.51
O 0.28 -3.15 1.22
H 0.30 2.85 -2.58
H 1.54 2.99 -1.31
H 0.08 3.97 -1.22
H -1.00 1.08 -2.31
H -2.55 -0.27 -1.28
H -2.16 0.47 0.28
H -1.60 -2.02 0.03
H 0.25 0.01 0.99
H 1.68 -0.54 2.64
H 2.54 -2.03 2.23
H 1.28 -2.06 3.45

CC(=O)NC[C@@H](N=O)c1ccc(C(F)(F)F)cc1, C11H11F3N2O2:

Vibrational wavenumbers, cm⁻¹: 6, 21, 34, 44, 48, 72, 83, 96, 134, 155, 210, 224, 262, 286, 316, 378, 394, 408, 423, 433, 446, 467, 527, 584, 608, 614, 632, 645, 656, 700, 759, 782, 820, 853, 859, 868, 894, 978, 994, 1002, 1023, 1038, 1061, 1091, 1104, 1130, 1149, 1180, 1206, 1210, 1218, 1243, 1276, 1287, 1338, 1351, 1354, 1359, 1402, 1409, 1451, 1461, 1479, 1495, 1548, 1560, 1584, 1631, 1669, 1740, 3058, 3074, 3082, 3137, 3137, 3158, 3182, 3189, 3212, 3213, 3664
Zero-point energy: 561 kJ/mol
Entropy at 298.15 K (vibrations below 60 cm^-1 counted as 60): 569.9 J/(mol K)
Rotational constants (GHz): 1.081, 0.160, 0.149

29
C11H11F3N2O2
C 2.74 2.51 -3.46
C 1.65 1.82 -2.69
O 0.93 0.96 -3.19
N 1.51 2.19 -1.39
C 0.55 1.52 -0.54
C 0.99 0.12 -0.13
N 2.21 0.10 0.75
O 2.58 1.19 1.11
C -0.09 -0.63 0.58
C -0.79 -1.65 -0.06
C -1.82 -2.32 0.58
C -2.16 -1.97 1.88
C -3.30 -2.65 2.57
F -3.48 -3.90 2.12
F -3.13 -2.72 3.89
F -4.46 -2.00 2.36
C -1.47 -0.95 2.54
C -0.44 -0.29 1.89
H 3.56 1.81 -3.60
H 2.36 2.77 -4.45
H 3.11 3.40 -2.97
H 2.19 2.79 -0.97
H 0.38 2.13 0.34
H -0.39 1.43 -1.09
H 1.30 -0.44 -1.02
H -0.52 -1.92 -1.08
H -2.35 -3.11 0.08
H -1.74 -0.69 3.55
H 0.09 0.50 2.41

CC(=O)O[C@@H](C)N=O, C4H7NO3:

Vibrational wavenumbers, cm⁻¹: 69, 94, 98, 141, 194, 222, 310, 361, 424, 470, 592, 641, 729, 798, 879, 958, 1025, 1047, 1072, 1162, 1173, 1261, 1292, 1368, 1411, 1420, 1480, 1487, 1495, 1505, 1615, 1819, 3062, 3068, 3087, 3144, 3147, 3157, 3185
Zero-point energy: 302 kJ/mol
Entropy at 298.15 K (vibrations below 60 cm^-1 counted as 60): 388.2 J/(mol K)
Rotational constants (GHz): 3.322, 1.594, 1.348

15
C4H7NO3
C -0.16 0.40 -2.49
C -0.21 0.82 -1.06
O -0.31 1.95 -0.65
O -0.13 -0.26 -0.23
C -0.03 0.03 1.13
C -0.32 -1.22 1.93
N 1.35 0.50 1.52
O 2.10 0.62 0.59
H -0.92 -0.36 -2.68
H -0.32 1.26 -3.13
H 0.81 -0.05 -2.69
H -0.68 0.87 1.41
H -1.34 -1.54 1.74
H -0.19 -1.02 2.99
H 0.37 -2.01 1.63

CC(=O)O[C@@H](CB(O)O)N=O, C4H8BNO5:

Vibrational wavenumbers, cm⁻¹: 42, 54, 77, 85, 100, 133, 171, 194, 273, 321, 362, 417, 426, 479, 558, 591, 624, 639, 674, 782, 795, 810, 856, 939, 978, 1034, 1044, 1069, 1082, 1144, 1186, 1234, 1257, 1304, 1373, 1398, 1413, 1451, 1464, 1479, 1488, 1613, 1830, 3031, 3066, 3089, 3115, 3142, 3185, 3830, 3849
Zero-point energy: 368 kJ/mol
Entropy at 298.15 K (vibrations below 60 cm^-1 counted as 60): 458.4 J/(mol K)
Rotational constants (GHz): 1.707, 0.717, 0.561

19
C4H8BNO5
C 0.56 2.57 -1.34
C 0.59 1.08 -1.46
O 1.13 0.45 -2.32
O -0.10 0.50 -0.44
C -0.28 -0.90 -0.55
C -0.80 -1.45 0.75
B 0.10 -1.18 2.02
O 0.78 -0.01 2.21
O 0.18 -2.14 2.97
N -1.29 -1.24 -1.62
O -1.75 -0.29 -2.18
H 0.79 2.88 -0.32
H 1.27 3.01 -2.03
H -0.45 2.92 -1.57
H 0.64 -1.38 -0.89
H -0.96 -2.53 0.63
H -1.79 -1.02 0.94
H 0.64 0.59 1.48
H 0.72 -1.87 3.72

CC(=O)O[C@@H](CC(N)=O)N=O, C5H8N2O4:

Vibrational wavenumbers, cm⁻¹: 31, 48, 60, 79, 105, 125, 144, 192, 195, 299, 347, 366, 421, 494, 528, 591, 605, 643, 664, 799, 842, 862, 890, 962, 1024, 1071, 1074, 1106, 1169, 1199, 1256, 1263, 1315, 1380, 1412, 1434, 1464, 1481, 1488, 1613, 1632, 1776, 1826, 3060, 3068, 3098, 3116, 3144, 3186, 3613, 3755
Zero-point energy: 373 kJ/mol
Entropy at 298.15 K (vibrations below 60 cm^-1 counted as 60): 465.5 J/(mol K)
Rotational constants (GHz): 1.627, 0.750, 0.612

19
C5H8N2O4
C -1.40 -0.08 -2.70
C -1.61 0.03 -1.22
O -2.64 -0.12 -0.63
O -0.43 0.33 -0.59
C -0.52 0.50 0.79
C 0.87 0.40 1.38
C 1.36 -1.03 1.32
N 2.70 -1.17 1.18
O 0.61 -1.98 1.43
N -1.08 1.83 1.19
O -1.43 2.51 0.26
H -0.62 -0.80 -2.91
H -2.33 -0.37 -3.17
H -1.07 0.89 -3.08
H -1.19 -0.23 1.24
H 0.83 0.70 2.43
H 1.54 1.08 0.86
H 3.31 -0.38 1.06
H 3.09 -2.10 1.17